Tautomeric equilibria, calculated (isolated molecules, 298.15 K, ±0.5 kcal/mol)

| tautomer A | tautomer B | ΔH (A to B) (kcal/mol) | ΔG (A to B) (kcal/mol) |
| --- | --- | --- | --- |
| CSc1cc(N)no1 | CSc1cc(=N)[nH]o1 | 19.4 | 19.5 |
| CC(C)COC(=O)C(N)[N+](=O)[O-] | CC(C)COC(=O)C(N)=[N+]([O-])O | 6.0 | 6.7 |
| CC(C)COC(=O)C(N)[N+](=O)[O-] | CC(C)COC(O)=C(N)[N+](=O)[O-] | 14.3 | 14.0 |
| CC(C)COC(=O)C(N)[N+](=O)[O-] | CC(C)COC(O)C(=N)[N+](=O)[O-] | 23.6 | 23.5 |